Computed electron affinities of radicals (isolated molecules, 298.15 K, ±3 kJ/mol):

| radical | anion | electron affinity (kJ/mol) |
| --- | --- | --- |
| C[Si](C)(C)[CH]C(=O)N=Cc1ccc(F)cc1 | C[Si](C)(C)[CH-]C(=O)N=Cc1ccc(F)cc1 | 249 |